## (AgF)3 clusters (machine-learned potential, ±0.05 eV), calculated

| isomer | shape | neighbours per atom | relative energy (eV) |
| --- | --- | --- | --- |
| A | flat | 2.0 | 0.0 |
| B | long | 2.7 | 1.1 |
| C | straight | 1.7 | 1.7 |
| D | flat | 1.7 | 3.0 |

Isomer A (Å):
atom,x,y,z
F,-2.021,-1.080,0.131
Ag,-0.565,-1.423,1.618
F,1.612,-0.175,-1.551
Ag,-0.426,-0.513,-1.125
F,1.416,-1.466,2.339
Ag,1.999,-0.781,0.432

Neighbours:
Ag: 3 with 2 F
F: 3 with 2 Ag

Isomer B (Å):
F -0.884 -0.645 1.129
F 1.539 -0.304 -0.356
F -1.067 1.448 -1.458
Ag 1.082 -1.520 1.377
Ag 0.126 1.460 0.367
Ag -0.722 -0.693 -1.239

Neighbours:
Ag: 2 with 3 F, 1 with 2 F
F: 2 with 3 Ag, 1 with 2 Ag

Isomer C (Å):
Ag -0.007 0.046 -0.009
F 0.003 0.037 2.032
Ag -0.003 -0.016 4.140
F -0.007 -0.075 6.165
Ag 0.021 -0.014 8.266
F 0.047 0.041 10.248

Neighbours:
Ag: 2 with 2 F, 1 with 1 F
F: 2 with 2 Ag, 1 with 1 Ag

---

## (CaCO3)3 clusters (±0.05 eV)

| isomer | shape | neighbours per atom | relative energy (eV) |
| --- | --- | --- | --- |
| A | flattened | 2.8 | 0.0 |
| B | flattened | 2.8 | 0.2 |
| C | compact | 2.9 | 0.4 |
| D | flattened | 2.8 | 0.5 |
| E | compact | 3.1 | 0.8 |

Isomer A (Å):
15
C3Ca3O9
C       0.997      0.497     -1.913
O       0.513     -0.350     -1.106
Ca      2.738      1.900     -3.293
O       1.139      1.739     -1.708
O       1.490      0.021     -3.070
C       5.290      1.276     -3.196
O       2.504     -3.679     -3.457
O       4.633     -3.289     -4.108
Ca      1.540     -2.049     -2.213
O       4.882      2.412     -2.810
O       3.781     -2.237     -2.340
C       3.641     -3.134     -3.337
O       6.373      0.710     -2.863
O       4.446      0.567     -3.967
Ca      5.529     -1.322     -3.429

Neighbours:
C: 3 with 3 O
Ca: 3 with 4 O
O: 6 with 1 C and 1 Ca, 3 with 1 C and 2 Ca

Isomer B (Å):
C 0.047 1.496 1.434
O 0.967 1.850 2.231
Ca -1.824 0.048 0.294
O -1.166 1.860 1.474
O 0.370 0.576 0.514
C -2.251 -2.445 1.003
O 1.642 -3.570 2.955
O 2.778 -1.621 3.159
Ca 0.061 -3.651 1.337
O -1.200 -2.127 0.234
O 1.737 -2.133 1.266
C 2.094 -2.471 2.514
O -2.178 -3.539 1.641
O -3.176 -1.584 1.086
Ca 2.211 0.032 1.720

Neighbours:
C: 3 with 3 O
Ca: 3 with 4 O
O: 6 with 1 C and 1 Ca, 3 with 1 C and 2 Ca

Isomer C (Å):
C (-0.94, -0.82, 1.27); O (-0.27, -1.13, 0.24); Ca (-1.43, -0.82, 3.77); O (-0.89, 0.28, 1.91); O (-1.70, -1.78, 1.81); C (-0.19, -3.05, 3.82); O (-1.19, -6.79, 1.95); O (-0.43, -5.63, 0.16); Ca (-1.70, -5.26, 3.50); O (-1.36, -3.14, 4.43); O (-2.10, -4.85, 1.39); C (-1.23, -5.83, 1.11); O (0.16, -4.02, 3.05); O (0.46, -1.98, 3.93); Ca (-0.46, -3.39, 0.72)

Neighbours:
C: 3 with 3 O
Ca: 2 with 4 O, 1 with 5 O
O: 5 with 1 C and 1 Ca, 4 with 1 C and 2 Ca

---

## (CaF2)4 clusters (±0.05 eV)

| isomer | shape | neighbours per atom | relative energy (eV) |
| --- | --- | --- | --- |
| A | compact | 3.0 | 0.0 |
| B | compact | 3.0 | 0.3 |
| C | compact | 3.0 | 0.3 |
| D | round | 3.0 | 0.4 |
| E | compact | 2.7 | 0.4 |

Isomer A (Å):
atom,x,y,z
F,-1.216,-2.017,0.600
Ca,0.665,-1.136,1.066
F,2.107,1.975,-1.556
F,-4.476,-0.306,0.713
F,1.857,0.888,0.954
F,0.764,-0.376,-1.052
Ca,2.885,0.122,-0.789
F,-1.778,1.318,-1.196
F,2.719,-1.662,0.401
Ca,0.183,1.722,-0.474
Ca,-2.556,-0.305,0.117
F,-0.764,0.593,1.223

Neighbours:
Ca: 2 with 5 F, 2 with 4 F
F: 4 with 2 Ca, 3 with 3 Ca, 1 with 1 Ca

Isomer B (Å):
F -0.002 -0.389 -1.611
Ca 0.223 1.733 -0.928
F 0.432 2.891 0.918
F -1.254 0.745 0.601
Ca 0.327 1.065 2.109
Ca 0.588 -1.764 0.280
F 0.332 -1.004 2.413
F -1.620 -2.100 -0.175
F -1.716 1.679 -1.942
Ca -2.115 -0.311 -1.138
F 1.508 0.463 0.395
F 1.926 -3.221 -0.104

Neighbours:
Ca: 2 with 5 F, 2 with 4 F
F: 4 with 2 Ca, 3 with 3 Ca, 1 with 1 Ca

Isomer C (Å):
F -2.008 0.748 1.696
Ca -0.235 -1.622 -0.633
Ca -0.095 1.606 0.936
F 1.683 -0.772 -1.388
F 0.625 -0.508 1.111
Ca -0.881 -0.746 2.656
F -0.948 0.493 -0.809
F 0.190 1.108 3.113
F 0.898 2.364 -0.919
F -0.515 -1.121 -2.808
Ca 0.564 0.729 -2.349
F -1.225 -2.377 1.224

Neighbours:
Ca: 2 with 5 F, 2 with 4 F
F: 6 with 2 Ca, 2 with 3 Ca